Isomers, calculated (isolated molecules, 298.15 K, from a machine-learned potential, ±0.2 kcal/mol)

C12H13NO

isomer: relative enthalpy (kcal/mol)
C#CCN(C)/C=C/Oc1ccccc1: 0.1
C#CCN(C)/C=C\Oc1ccccc1: 0.0

C14H15OP

C#C[C@@]1(/C=C\P(C)C)COc2ccccc21: 3.2
C#C[C@@]1(/C=C/P(C)C)COc2ccccc21: 0.0